Calculated bond dissociation enthalpies of O=C(O)Cc1cccnc1Cc1ccccc1 (gas phase, 298.15 K, machine-learned potential, ±3 kJ/mol)

| bond | radicals formed | bond dissociation enthalpy (kJ/mol) |
| --- | --- | --- |
| C-H | O=C(O)Cc1c[c]cnc1Cc1ccccc1 + hydrogen atom ([H]) | 474.5 |
| C-H | O=C(O)Cc1cccnc1Cc1cc[c]cc1 + hydrogen atom ([H]) | 472.1 |
| C-H | O=C(O)Cc1cccnc1Cc1c[c]ccc1 + hydrogen atom ([H]) | 470.5 |
| C-H | O=C(O)Cc1cccnc1Cc1[c]cccc1 + hydrogen atom ([H]) | 470.5 |
| C-H | O=C(O)Cc1[c]ccnc1Cc1ccccc1 + hydrogen atom ([H]) | 467.9 |
| O-H | [O]C(=O)Cc1cccnc1Cc1ccccc1 + hydrogen atom ([H]) | 456.2 |
| C-O | O=[C]Cc1cccnc1Cc1ccccc1 + hydroxyl radical ([OH]) | 455.6 |
| C-H | O=C(O)Cc1cc[c]nc1Cc1ccccc1 + hydrogen atom ([H]) | 449.5 |
| C-C | [CH2]C(=O)O + [c]1cccnc1Cc1ccccc1 | 414.4 |
| C-C | [CH2]c1ncccc1CC(=O)O + phenyl radical ([c]1ccccc1) | 388.7 |
| C-C | O=C(O)Cc1[c]nccc1 + benzyl radical ([CH2]c1ccccc1) | 367.1 |
| C-H | O=C(O)Cc1cccnc1[CH]c1ccccc1 + hydrogen atom ([H]) | 362.5 |
| C-H | O=C(O)[CH]c1cccnc1Cc1ccccc1 + hydrogen atom ([H]) | 356.6 |
| C-C | O=[C]O + [CH2]c1cccnc1Cc1ccccc1 | 336.7 |